## Proton affinities (calculated, gas phase, 298.15 K, from a machine-learned potential, ±2 kJ/mol)

### CC(C)(C)C1CCC(B(O)O)C1=O

| ion formed | atom | proton affinity (kJ/mol) |
| --- | --- | --- |
| CC(C)(C)C1CCC(B(O)O)C1=[OH+] | O | 871 |

### CC(C)(C)C1CCC(C=O)C1=O

| ion formed | atom | proton affinity (kJ/mol) |
| --- | --- | --- |
| CC(C)(C)C1CCC(C=O)C1=[OH+] | O | 855 |

### CC(C)(C)C1CCC(CCO)C1=O

| ion formed | atom | proton affinity (kJ/mol) |
| --- | --- | --- |
| CC(C)(C)C1CCC(CCO)C1=[OH+] | O | 909 |

### CC(C)C1CCC(C#N)C1=O

| ion formed | atom | proton affinity (kJ/mol) |
| --- | --- | --- |
| CC(C)C1CCC(C#[NH+])C1=O | N | 810 |
| CC(C)C1CCC(C#N)C1=[OH+] | O | 795 |